Enthalpies of homolysis (computed, isolated molecules, 298.15 K, ±2 kJ/mol)

NCCNC(=O)Cc1ccccc1

bond,radicals formed,enthalpy of homolysis (kJ/mol)
C-N,[NH2] + [CH2]CNC(=O)Cc1ccccc1,367
C-C,[CH2]N + [CH2]NC(=O)Cc1ccccc1,324
C-N,[CH2]CN + [NH]C(=O)Cc1ccccc1,414
C-N,[NH]CCN + O=[C]Cc1ccccc1,412
C-C,NCCN[C]=O + [CH2]c1ccccc1,318
C-C,[CH2]C(=O)NCCN + [c]1ccccc1,418
N-H,[NH]CCNC(=O)Cc1ccccc1 + [H],419
C-H,N[CH]CNC(=O)Cc1ccccc1 + [H],395
C-H,NC[CH]NC(=O)Cc1ccccc1 + [H],386
N-H,NCC[N]C(=O)Cc1ccccc1 + [H],452
C-H,NCCNC(=O)[CH]c1ccccc1 + [H],359
C-H,NCCNC(=O)Cc1[c]cccc1 + [H],472
C-H,NCCNC(=O)Cc1c[c]ccc1 + [H],471
C-H,NCCNC(=O)Cc1cc[c]cc1 + [H],472

NCCNC(=O)Cc1ccco1

bond,radicals formed,enthalpy of homolysis (kJ/mol)
C-N,[NH2] + [CH2]CNC(=O)Cc1ccco1,367
C-C,[CH2]N + [CH2]NC(=O)Cc1ccco1,325
C-N,[CH2]CN + [NH]C(=O)Cc1ccco1,418
C-N,[NH]CCN + O=[C]Cc1ccco1,415
C-C,NCCN[C]=O + [CH2]c1ccco1,303
C-C,[CH2]C(=O)NCCN + [c]1ccco1,456
N-H,[NH]CCNC(=O)Cc1ccco1 + [H],418
C-H,N[CH]CNC(=O)Cc1ccco1 + [H],390
C-H,NC[CH]NC(=O)Cc1ccco1 + [H],386
N-H,NCC[N]C(=O)Cc1ccco1 + [H],456
C-H,NCCNC(=O)[CH]c1ccco1 + [H],339
C-H,NCCNC(=O)Cc1[c]cco1 + [H],503
C-H,NCCNC(=O)Cc1c[c]co1 + [H],501
C-H,NCCNC(=O)Cc1cc[c]o1 + [H],502

NCNC(=O)CC(=O)O

bond,radicals formed,enthalpy of homolysis (kJ/mol)
C-N,[NH2] + [CH2]NC(=O)CC(=O)O,351
C-N,[CH2]N + [NH]C(=O)CC(=O)O,397
C-N,[NH]CN + O=[C]CC(=O)O,420
C-C,NCN[C]=O + [CH2]C(=O)O,353
C-C,[CH2]C(=O)NCN + O=[C]O,375
C-O,NCNC(=O)C[C]=O + [OH],461
N-H,[NH]CNC(=O)CC(=O)O + [H],427
C-H,N[CH]NC(=O)CC(=O)O + [H],392
N-H,NC[N]C(=O)CC(=O)O + [H],463
C-H,NCNC(=O)[CH]C(=O)O + [H],388
O-H,NCNC(=O)CC([O])=O + [H],467